**Weakest bonds of unstable molecules, calculated (isolated molecules, 298.15 K, ±1.9 kJ/mol)**

| molecule | weakest bond | bond dissociation enthalpy (kJ/mol) |
| --- | --- | --- |
| COOCCCCN | O-O | 159.4 |